**Conformers, calculated (gas phase, atoms numbered as in the SMILES, hydrogens last, from a machine-learned potential, ±0.4 kJ/mol)**

C[C@@H](Br)O[C@@]1(B(O)O)CCCN1:

| conformer | shape | ΔE (kJ/mol) |
| --- | --- | --- |
| 1 | C1-C2-O4-C5 173°; C2-O4-C5-B6 93°; O4-C5-B6-O7 33°; C5-B6-O7-H17 -15°; C5-B6-O8-H18 -177° | 0.00 |
| 2 | C1-C2-O4-C5 173°; C2-O4-C5-B6 85°; O4-C5-B6-O7 50°; C5-B6-O7-H17 180°; C5-B6-O8-H18 -178° | 21.57 |
| 3 | C1-C2-O4-C5 169°; C2-O4-C5-B6 80°; O4-C5-B6-O7 -129°; C5-B6-O7-H17 22°; C5-B6-O8-H18 -11° | 30.60 |

C[C@@H](Br)O[C@]1(B(O)O)CCCN1:

| conformer | shape | ΔE (kJ/mol) |
| --- | --- | --- |
| 1 | C1-C2-O4-C5 148°; C2-O4-C5-B6 -95°; O4-C5-B6-O7 -19°; C5-B6-O7-H17 3°; C5-B6-O8-H18 178°; hydrogen bond O7-H···O4 2.20 Å | 0.00 |
| 2 | C1-C2-O4-C5 -77°; C2-O4-C5-B6 -90°; O4-C5-B6-O7 -30°; C5-B6-O7-H17 12°; C5-B6-O8-H18 177° | 9.72 |
| 3 | C1-C2-O4-C5 145°; C2-O4-C5-B6 -78°; O4-C5-B6-O7 -10°; C5-B6-O7-H17 -179°; C5-B6-O8-H18 179° | 25.56 |

C=C[C@@H](OC(=O)CCCl)C(N)=O:

| conformer | shape | ΔE (kJ/mol) |
| --- | --- | --- |
| 1 | C1-C2-C3-O4 10°; C2-C3-O4-C5 -113°; C3-O4-C5-O6 0°; O4-C5-C7-C8 117°; C5-C7-C8-Cl9 -65° | 0.00 |
| 2 | C1-C2-C3-O4 129°; C2-C3-O4-C5 -160°; C3-O4-C5-O6 -2°; O4-C5-C7-C8 34°; C5-C7-C8-Cl9 63° | 2.20 |
| 3 | C1-C2-C3-O4 115°; C2-C3-O4-C5 -150°; C3-O4-C5-O6 -3°; O4-C5-C7-C8 145°; C5-C7-C8-Cl9 -67°; hydrogen bond N11-H···O6 2.10 Å | 3.09 |
| 4 | C1-C2-C3-O4 4°; C2-C3-O4-C5 -154°; C3-O4-C5-O6 -1°; O4-C5-C7-C8 176°; C5-C7-C8-Cl9 -180° | 4.83 |
| 5 | C1-C2-C3-O4 124°; C2-C3-O4-C5 -178°; C3-O4-C5-O6 4°; O4-C5-C7-C8 179°; C5-C7-C8-Cl9 179° | 6.36 |

CCO[C@@H]1CCC[C@@H](B(O)O)C1:

| conformer | shape | ΔE (kJ/mol) |
| --- | --- | --- |
| 1 | C1-C2-O3-C4 169°; C2-O3-C4-C5 -172°; C7-C8-B9-O10 -4°; C8-B9-O10-H26 1°; C8-B9-O11-H27 180°; O3 on C4 axial; B9 on C8 equatorial | 0.00 |
| 2 | C1-C2-O3-C4 172°; C2-O3-C4-C5 -167°; C7-C8-B9-O10 -178°; C8-B9-O10-H26 0°; C8-B9-O11-H27 0°; O3 on C4 axial; B9 on C8 equatorial | 10.59 |
| 3 | C1-C2-O3-C4 171°; C2-O3-C4-C5 -170°; C7-C8-B9-O10 127°; C8-B9-O10-H26 -1°; C8-B9-O11-H27 0°; O3 on C4 axial; B9 on C8 equatorial | 10.79 |
| 4 | C1-C2-O3-C4 169°; C2-O3-C4-C5 -173°; C7-C8-B9-O10 -36°; C8-B9-O10-H26 -178°; C8-B9-O11-H27 177°; O3 on C4 axial; B9 on C8 equatorial | 13.79 |
| 5 | C1-C2-O3-C4 -177°; C2-O3-C4-C5 -78°; C7-C8-B9-O10 -31°; C8-B9-O10-H26 -177°; C8-B9-O11-H27 177°; O3 on C4 equatorial; B9 on C8 axial | 14.93 |

CCO[C@@H]1CCC[C@H](B(O)O)C1:

| conformer | shape | ΔE (kJ/mol) |
| --- | --- | --- |
| 1 | C1-C2-O3-C4 -167°; C2-O3-C4-C5 -65°; C7-C8-B9-O10 -101°; C8-B9-O10-H26 4°; C8-B9-O11-H27 -177°; O3 on C4 axial; B9 on C8 axial; hydrogen bond O10-H···O3 1.74 Å | 0.00 |
| 2 | C1-C2-O3-C4 177°; C2-O3-C4-C5 -158°; C7-C8-B9-O10 -175°; C8-B9-O10-H26 -176°; C8-B9-O11-H27 178°; O3 on C4 axial; B9 on C8 axial | 21.04 |

CC[C@@H](OC)[Si](C)(C)c1nc[nH]c1/C=N/O:

| conformer | shape | ΔE (kJ/mol) |
| --- | --- | --- |
| 1 | C1-C2-C3-O4 64°; C2-C3-O4-C5 -130°; C2-C3-Si6-C7 63°; C3-Si6-C9-N10 -72°; N12-C13-C14-N15 -1° | 0.00 |
| 2 | C1-C2-C3-O4 -60°; C2-C3-O4-C5 -69°; C2-C3-Si6-C7 -85°; C3-Si6-C9-N10 60°; N12-C13-C14-N15 0° | 0.28 |
| 3 | C1-C2-C3-O4 64°; C2-C3-O4-C5 -129°; C2-C3-Si6-C7 -55°; C3-Si6-C9-N10 56°; N12-C13-C14-N15 0° | 0.99 |
| 4 | C1-C2-C3-O4 165°; C2-C3-O4-C5 -84°; C2-C3-Si6-C7 -62°; C3-Si6-C9-N10 62°; N12-C13-C14-N15 -1° | 2.31 |
| 5 | C1-C2-C3-O4 63°; C2-C3-O4-C5 -132°; C2-C3-Si6-C7 60°; C3-Si6-C9-N10 118°; N12-C13-C14-N15 -1° | 7.07 |